# Enthalpies of isomers (computed, gas phase, 298.15 K, ±0.3 kcal/mol)

## C9H16ClFN2O2

| isomer | relative enthalpy (kcal/mol) |
| --- | --- |
| N[C@@]1(CO)C[C@@H]([C@@H](F)N2CCC2)[C@@H](Cl)O1 | 0.0 |
| N[C@@]1(CO)C[C@H]([C@@H](F)N2CCC2)[C@@H](Cl)O1 | 0.6 |
| N[C@@]1(CO)C[C@@H]([C@H](F)N2CCC2)[C@H](Cl)O1 | 0.7 |
| N[C@@]1(CO)C[C@H]([C@@H](F)N2CCC2)[C@H](Cl)O1 | 1.1 |

## C6H12OS

| isomer | relative enthalpy (kcal/mol) |
| --- | --- |
| CC(=O)C[C@@H](C)CS | 0.0 |
| CCCC(=S)OCC | 8.4 |
| COC(=S)CC(C)C | 9.5 |
| O=CCCCCCS | 9.7 |
| O[C@@H](CS)CC1CC1 | 24.0 |
| COC/C=C/CSC | 31.9 |

## C13H18FN5OS

| isomer | relative enthalpy (kcal/mol) |
| --- | --- |
| N[C@@]12CCN[C@@H]1C[C@@H](F)[C@H](NC(=O)c1cccnn1)CS2 | 0.0 |
| N[C@@]12CCN[C@@H]1C[C@H](F)[C@H](NC(=O)c1cccnn1)CS2 | 0.4 |
| N[C@@]12CCN[C@@H]1C[C@@H](F)[C@@H](NC(=O)c1cccnn1)CS2 | 0.7 |
| N[C@@]12CCN[C@H]1C[C@@H](F)[C@@H](NC(=O)c1cccnn1)CS2 | 1.4 |

## C14H23NO2

| isomer | relative enthalpy (kcal/mol) |
| --- | --- |
| O=C(NC1CCCC1)[C@@]12CCOCC[C@H]1CC2 | 0.0 |
| O=C(NC1CCCC1)[C@@]12CCOCC[C@@H]1CC2 | 0.4 |

## C10H18OS

| isomer | relative enthalpy (kcal/mol) |
| --- | --- |
| CS[C@@H]1CCC(=O)[C@@H](C(C)C)C1 | 0.0 |
| CS[C@@H]1CCC(=O)[C@H](C(C)C)C1 | 0.2 |

## C14H25NS

| isomer | relative enthalpy (kcal/mol) |
| --- | --- |
| CC(C)[C@@H]1CCCN[C@@H]1SC[C@]12CC[C@H]1C2 | 0.0 |
| CC(C)[C@@H]1CCCN[C@@H]1SC[C@@]12CC[C@@H]1C2 | 5.1 |